## Conformers (calculated, gas phase, atoms numbered as in the SMILES, hydrogens last, ±0.004 eV)

### C#CCC(CC1CCC1)(OC)OC

conformer: shape, relative energy (eV)
1: C2-C3-C4-C5 79°; C3-C4-C5-C6 -57°; C4-C5-C6-C7 -69°; C3-C4-O10-C11 -178°; C3-C4-O12-C13 -55°, 0.000
2: C2-C3-C4-C5 59°; C3-C4-C5-C6 48°; C4-C5-C6-C7 169°; C3-C4-O10-C11 -53°; C3-C4-O12-C13 177°, 0.011
3: C2-C3-C4-C5 -68°; C3-C4-C5-C6 152°; C4-C5-C6-C7 179°; C3-C4-O10-C11 177°; C3-C4-O12-C13 53°, 0.033
4: C2-C3-C4-C5 66°; C3-C4-C5-C6 -137°; C4-C5-C6-C7 176°; C3-C4-O10-C11 -53°; C3-C4-O12-C13 -179°, 0.089
5: C2-C3-C4-C5 -77°; C3-C4-C5-C6 57°; C4-C5-C6-C7 174°; C3-C4-O10-C11 173°; C3-C4-O12-C13 -61°, 0.094

### C#CCC(CN)(OC)OC

1: C2-C3-C4-C5 48°; C3-C4-C5-N6 53°; C4-C5-N6-H16 -69°; C3-C4-O7-C8 178°; C3-C4-O9-C10 57°, 0.000
2: C2-C3-C4-C5 -73°; C3-C4-C5-N6 66°; C4-C5-N6-H16 -61°; C3-C4-O7-C8 -179°; C3-C4-O9-C10 53°, 0.005
3: C2-C3-C4-C5 61°; C3-C4-C5-N6 62°; C4-C5-N6-H16 165°; C3-C4-O7-C8 -53°; C3-C4-O9-C10 -171°, 0.006
4: C2-C3-C4-C5 -69°; C3-C4-C5-N6 158°; C4-C5-N6-H16 -53°; C3-C4-O7-C8 53°; C3-C4-O9-C10 175°, 0.040
5: C2-C3-C4-C5 163°; C3-C4-C5-N6 -63°; C4-C5-N6-H16 -179°; C3-C4-O7-C8 -179°; C3-C4-O9-C10 58°, 0.042

### C#CCC(Cc1cccs1)(OC)OC

1: C2-C3-C4-C5 56°; C3-C4-C5-C6 54°; C4-C5-C6-C7 73°; C3-C4-O11-C12 56°; C3-C4-O13-C14 178°, 0.000
2: C2-C3-C4-C5 -77°; C3-C4-C5-C6 54°; C4-C5-C6-C7 -106°; C3-C4-O11-C12 53°; C3-C4-O13-C14 179°, 0.013
3: C2-C3-C4-C5 163°; C3-C4-C5-C6 51°; C4-C5-C6-C7 -118°; C3-C4-O11-C12 55°; C3-C4-O13-C14 178°, 0.048
4: C2-C3-C4-C5 -56°; C3-C4-C5-C6 -172°; C4-C5-C6-C7 -130°; C3-C4-O11-C12 -61°; C3-C4-O13-C14 178°, 0.073
5: C2-C3-C4-C5 -46°; C3-C4-C5-C6 -57°; C4-C5-C6-C7 -62°; C3-C4-O11-C12 -54°; C3-C4-O13-C14 -173°, 0.156

### C#CCC(F)(OC)OC

1: C2-C3-C4-F5 -171°; C3-C4-O6-C7 -54°; C3-C4-O8-C9 -177°, 0.000
2: C2-C3-C4-F5 68°; C3-C4-O6-C7 -176°; C3-C4-O8-C9 -57°, 0.037
3: C2-C3-C4-F5 62°; C3-C4-O6-C7 -64°; C3-C4-O8-C9 -179°, 0.059
4: C2-C3-C4-F5 -59°; C3-C4-O6-C7 -178°; C3-C4-O8-C9 -91°, 0.064
5: C2-C3-C4-F5 169°; C3-C4-O6-C7 66°; C3-C4-O8-C9 175°, 0.078

### C#CCC(OC)(OC)OC(C)=O

1: C2-C3-C4-O5 -72°; C3-C4-O5-C6 177°; C3-C4-O7-C8 56°; C3-C4-O9-C10 56°; C4-O9-C10-C11 180°, 0.000
2: C2-C3-C4-O5 83°; C3-C4-O5-C6 -60°; C3-C4-O7-C8 -174°; C3-C4-O9-C10 -54°; C4-O9-C10-C11 178°, 0.002
3: C2-C3-C4-O5 74°; C3-C4-O5-C6 -173°; C3-C4-O7-C8 -54°; C3-C4-O9-C10 -59°; C4-O9-C10-C11 -175°, 0.028
4: C2-C3-C4-O5 -44°; C3-C4-O5-C6 -179°; C3-C4-O7-C8 -56°; C3-C4-O9-C10 -63°; C4-O9-C10-C11 -172°, 0.046

### C#CCC(OC)(OC)[N+](=O)[O-]

1: C2-C3-C4-O5 -52°; C3-C4-O5-C6 -48°; C3-C4-O7-C8 -172°; C3-C4-N9-O10 -39°, 0.000
2: C2-C3-C4-O5 76°; C3-C4-O5-C6 -46°; C3-C4-O7-C8 -179°; C3-C4-N9-O10 -51°, 0.020
3: C2-C3-C4-O5 56°; C3-C4-O5-C6 165°; C3-C4-O7-C8 37°; C3-C4-N9-O10 -55°, 0.077